**Computed reaction thermochemistry (gas phase, 298.15 K, ±0.04 eV)**

reaction: type, heat of reaction (eV)
CC(=O)Oc1cccc(CCc2ccccc2)c1 + ClCl (chlorine) = CC(=O)Oc1ccc(Cl)c(CCc2ccccc2)c1 + Cl (hydrogen chloride): chlorination of the aromatic ring, -1.285
CC(=O)Oc1cccc(CCc2ccccc2)c1 + O (water) = CC(=O)O (acetic acid) + Oc1cccc(CCc2ccccc2)c1: hydrolysis of the C(=O)-O bond, -0.059
CC(=O)Oc1cccc(CCc2ccccc2)c1 + ClCl (chlorine) = CC(=O)Oc1cccc(CCc2ccc(Cl)cc2)c1 + Cl (hydrogen chloride): chlorination of the aromatic ring, -1.249
CC(=O)Oc1cccc(CCc2ccccc2)c1 + C (methane) = CCc1cccc(OC(C)=O)c1 + Cc1ccccc1 (toluene): exchange of groups with methane, 0.210
CC(=O)Oc1cccc(CCc2ccccc2)c1 + O[N+](=O)[O-] (nitric acid) = CC(=O)Oc1ccc([N+](=O)[O-])c(CCc2ccccc2)c1 + O (water): nitration of the aromatic ring with nitric acid, -1.231
CC(=O)Oc1cccc(CCc2ccccc2)c1 + ClCl (chlorine) = CC(=O)Oc1cccc(C(Cl)Cc2ccccc2)c1 + Cl (hydrogen chloride): chlorination of a saturated carbon, -1.311
CC(=O)Oc1cccc(CCc2ccccc2)c1 + O[N+](=O)[O-] (nitric acid) = CC(=O)Oc1cccc(CCc2cccc([N+](=O)[O-])c2)c1 + O (water): nitration of the aromatic ring with nitric acid, -1.309
CC(=O)Oc1cccc(CCc2ccccc2)c1 + ClCl (chlorine) = O=C(CCl)Oc1cccc(CCc2ccccc2)c1 + Cl (hydrogen chloride): chlorination of a saturated carbon, -0.950
CC(=O)Oc1cccc(CN)c1 + O[N+](=O)[O-] (nitric acid) = CC(=O)Oc1cccc(CN)c1[N+](=O)[O-] + O (water): nitration of the aromatic ring with nitric acid, -1.135
CC(=O)Oc1cccc(CN)c1 + ClCl (chlorine) = CC(=O)Oc1cccc(C(N)Cl)c1 + Cl (hydrogen chloride): chlorination of a saturated carbon, -1.467
CC(=O)Oc1cccc(CN)c1 + ClCl (chlorine) = NCc1cccc(OC(=O)CCl)c1 + Cl (hydrogen chloride): chlorination of a saturated carbon, -0.992
CC(=O)Oc1cccc(CN)c1 + ClCl (chlorine) = CC(=O)Oc1cc(CN)ccc1Cl + Cl (hydrogen chloride): chlorination of the aromatic ring, -1.240
CC(=O)Oc1cccc(CN)c1 + C (methane) = CC (ethane) + NCc1cccc(OC=O)c1: exchange of groups with methane, 0.440
CC(=O)Oc1cccc(CN)c1 + O[N+](=O)[O-] (nitric acid) = CC(=O)Oc1cc(CN)ccc1[N+](=O)[O-] + O (water): nitration of the aromatic ring with nitric acid, -1.178
CC(=O)Oc1cccc(CN)c1 + O (water) = CC(=O)O (acetic acid) + NCc1cccc(O)c1: hydrolysis of the C(=O)-O bond, -0.100
CC(=O)Oc1cccc(CN)c1 + ClCl (chlorine) = CC(=O)Oc1ccc(Cl)c(CN)c1 + Cl (hydrogen chloride): chlorination of the aromatic ring, -1.290
CC(=O)Oc1cccc(Cc2cccs2)c1 + ClCl (chlorine) = O=C(CCl)Oc1cccc(Cc2cccs2)c1 + Cl (hydrogen chloride): chlorination of a saturated carbon, -0.983
CC(=O)Oc1cccc(Cc2cccs2)c1 + O[N+](=O)[O-] (nitric acid) = CC(=O)Oc1cc(Cc2cccs2)ccc1[N+](=O)[O-] + O (water): nitration of the aromatic ring with nitric acid, -1.151
CC(=O)Oc1cccc(Cc2cccs2)c1 + ClCl (chlorine) = CC(=O)Oc1cc(Cl)cc(Cc2cccs2)c1 + Cl (hydrogen chloride): chlorination of the aromatic ring, -1.246
CC(=O)Oc1cccc(Cc2cccs2)c1 + O (water) = CC(=O)O (acetic acid) + Oc1cccc(Cc2cccs2)c1: hydrolysis of the C(=O)-O bond, -0.073
CC(=O)Oc1cccc(Cc2cccs2)c1 + ClCl (chlorine) = CC(=O)Oc1cccc(Cc2cc(Cl)cs2)c1 + Cl (hydrogen chloride): chlorination of the aromatic ring, -1.195
CC(=O)Oc1cccc(Cc2cccs2)c1 + ClCl (chlorine) = CC(=O)Oc1cccc(C(Cl)c2cccs2)c1 + Cl (hydrogen chloride): chlorination of a saturated carbon, -1.229
CC(=O)Oc1cccc(Cc2cccs2)c1 + O[N+](=O)[O-] (nitric acid) = CC(=O)Oc1cccc(Cc2cc([N+](=O)[O-])cs2)c1 + O (water): nitration of the aromatic ring with nitric acid, -1.271
CC(=O)Oc1cccc(Cc2cccs2)c1 + C (methane) = CC(=O)Oc1cccc(C)c1 + Cc1cccs1 (2-methylthiophene): exchange of groups with methane, 0.118